**Enthalpies of homolysis (computed, gas phase, 298.15 K, some bonds left out, from a machine-learned potential, ±0.6 kcal/mol)**

COC(=O)C1CCCC(Cl)O1

bond  radicals formed                                enthalpy of homolysis (kcal/mol)
C-O   methyl radical ([CH3]) + [O]C(=O)C1CCCC(Cl)O1  88.0
C-O   methoxy radical (C[O]) + O=[C]C1CCCC(Cl)O1     99.2
C-C   CO[C]=O + ClC1CCC[CH]O1                        88.8
C-Cl  COC(=O)C1CCC[CH]O1 + chlorine atom ([Cl])      85.2
C-H   [CH2]OC(=O)C1CCCC(Cl)O1 + hydrogen atom ([H])  99.9
C-H   COC(=O)C1[CH]CCC(Cl)O1 + hydrogen atom ([H])   100.8
C-H   COC(=O)C1C[CH]CC(Cl)O1 + hydrogen atom ([H])   99.9
C-H   COC(=O)C1CCC[C](Cl)O1 + hydrogen atom ([H])    97.4

COC(=O)COP(=O)(O)O

bond  radicals formed                               enthalpy of homolysis (kcal/mol)
C-O   methyl radical ([CH3]) + [O]C(=O)COP(=O)(O)O  93.0
C-O   methoxy radical (C[O]) + O=[C]COP(=O)(O)O     103.3
C-C   CO[C]=O + [CH2]OP(=O)(O)O                     95.5
C-O   [CH2]C(=O)OC + [O]P(=O)(O)O                   90.5
O-P   COC(=O)C[O] + O=[P](O)O                       118.1
O-P   COC(=O)CO[P](=O)O + hydroxyl radical ([OH])   125.8
C-H   [CH2]OC(=O)COP(=O)(O)O + hydrogen atom ([H])  100.6
C-H   COC(=O)[CH]OP(=O)(O)O + hydrogen atom ([H])   92.6
O-H   COC(=O)COP([O])(=O)O + hydrogen atom ([H])    117.2

CS(=O)(=O)C=CCCc1ccccc1

bond  radicals formed                                      enthalpy of homolysis (kcal/mol)
C-S   methyl radical ([CH3]) + O=[S](=O)C=CCCc1ccccc1      72.6
C-S   C[S](=O)=O + [CH]=CCCc1ccccc1                        83.2
C-C   [CH]=CS(C)(=O)=O + [CH2]Cc1ccccc1                    104.0
C-C   [CH2]C=CS(C)(=O)=O + benzyl radical ([CH2]c1ccccc1)  64.8
C-C   [CH2]CC=CS(C)(=O)=O + phenyl radical ([c]1ccccc1)    104.6
C-H   [CH2]S(=O)(=O)C=CCCc1ccccc1 + hydrogen atom ([H])    104.1
C-H   CS(=O)(=O)[C]=CCCc1ccccc1 + hydrogen atom ([H])      110.7
C-H   CS(=O)(=O)C=[C]CCc1ccccc1 + hydrogen atom ([H])      105.8
C-H   CS(=O)(=O)C=C[CH]Cc1ccccc1 + hydrogen atom ([H])     86.8
C-H   CS(=O)(=O)C=CC[CH]c1ccccc1 + hydrogen atom ([H])     88.8
C-H   CS(=O)(=O)C=CCCc1[c]cccc1 + hydrogen atom ([H])      112.4
C-H   CS(=O)(=O)C=CCCc1c[c]ccc1 + hydrogen atom ([H])      112.6
C-H   CS(=O)(=O)C=CCCc1cc[c]cc1 + hydrogen atom ([H])      113.0

CC(=O)Nc1cccc2ccc(C3CC3)cc12

bond  radicals formed                                         enthalpy of homolysis (kcal/mol)
C-C   methyl radical ([CH3]) + O=[C]Nc1cccc2ccc(C3CC3)cc12    87.6
C-N   acetyl radical (C[C]=O) + [NH]c1cccc2ccc(C3CC3)cc12     78.8
C-N   CC([NH])=O + [c]1cccc2ccc(C3CC3)cc12                    108.6
C-C   CC(=O)Nc1cccc2cc[c]cc12 + [CH]1CC1                      113.1
C-H   [CH2]C(=O)Nc1cccc2ccc(C3CC3)cc12 + hydrogen atom ([H])  97.7
N-H   CC(=O)[N]c1cccc2ccc(C3CC3)cc12 + hydrogen atom ([H])    90.6
C-H   CC(=O)Nc1[c]ccc2ccc(C3CC3)cc12 + hydrogen atom ([H])    112.9
C-H   CC(=O)Nc1c[c]cc2ccc(C3CC3)cc12 + hydrogen atom ([H])    112.7
C-H   CC(=O)Nc1cc[c]c2ccc(C3CC3)cc12 + hydrogen atom ([H])    113.5
C-H   CC(=O)Nc1cccc2[c]cc(C3CC3)cc12 + hydrogen atom ([H])    113.0
C-H   CC(=O)Nc1cccc2c[c]c(C3CC3)cc12 + hydrogen atom ([H])    112.3
C-H   CC(=O)Nc1cccc2ccc([C]3CC3)cc12 + hydrogen atom ([H])    96.4
C-H   CC(=O)Nc1cccc2ccc(C3[CH]C3)cc12 + hydrogen atom ([H])   108.6
C-H   CC(=O)Nc1cccc2ccc(C3CC3)[c]c12 + hydrogen atom ([H])    109.8